Proton affinities of CNCOC(=O)n1ncnn1 (calculated, gas phase, 298.15 K, from a machine-learned potential, ±2 kJ/mol):

ion formed: atom, proton affinity (kJ/mol)
- C[NH2+]COC(=O)n1ncnn1: N, 876.5